# Enthalpies of isomers of C11H16N4O2, computed (isolated molecules, 298.15 K, ±0.7 kcal/mol)

isomer                                        relative enthalpy (kcal/mol)
OCCn1nnnc1C#C[C@@H]1CCCCCO1                   95.0
CC[C@@H]1C[C@H](CN)[C@H]1C(=O)Oc1ccnnn1       67.3
O[C@@H](c1ccnnn1)[C@H]1C[C@@H]2COCC[C@@H]2N1  64.8
OCCN1C[C@@H]2CC[C@@H]2[C@H]1Oc1cnncn1         64.7
COC(=O)c1c[nH]cc1/N=N/[C@@H]1CCCCN1           43.4
CCOCN1CC(NC(=O)c2ccncn2)C1                    39.5
COc1nncnc1C(=O)NC1CCCCC1                      30.6
O=C(Nc1ncon1)[C@@H]1NCC[C@@H]2CCC[C@@H]21     29.1
O=C(O[C@@H]1CCNC1)n1nnc2c1CCCC2               28.6
Cc1cncc(OC(=O)[C@@H]2CCCNCN2)n1               22.7
CCN1c2cc(CCO)ncc2N[C@@H]1C(N)=O               5.2
CNc1nc(NC(=O)[C@@H]2CCCO2)ncc1C               0.0